Computed bond dissociation enthalpies (isolated molecules, 298.15 K, ±2 kJ/mol)

CC(Cc1ccccc1)C(=O)N=[N+]=[N-]:

bond: radicals formed; bond dissociation enthalpy (kJ/mol)
C-H: CC(Cc1cc[c]cc1)C(=O)N=[N+]=[N-] + hydrogen atom, [H]; 472
C-H: CC(Cc1c[c]ccc1)C(=O)N=[N+]=[N-] + hydrogen atom, [H]; 471
C-H: CC(Cc1[c]cccc1)C(=O)N=[N+]=[N-] + hydrogen atom, [H]; 470
C-C: [CH2]C(C)C(=O)N=[N+]=[N-] + phenyl radical, [c]1ccccc1; 434
C-H: [CH2]C(Cc1ccccc1)C(=O)N=[N+]=[N-] + hydrogen atom, [H]; 428
C-C: C[CH]Cc1ccccc1 + [N-]=[N+]=N[C]=O; 375
C-H: CC([CH]c1ccccc1)C(=O)N=[N+]=[N-] + hydrogen atom, [H]; 372
C-H: C[C](Cc1ccccc1)C(=O)N=[N+]=[N-] + hydrogen atom, [H]; 372
C-C: methyl radical, [CH3] + [N-]=[N+]=NC(=O)[CH]Cc1ccccc1; 345
C-N: CC([C]=O)Cc1ccccc1 + [N]=[N+]=[N-]; 329
C-C: C[CH]C(=O)N=[N+]=[N-] + benzyl radical, [CH2]c1ccccc1; 291

CC(Cc1ccccc1)C(C)(C)C:

C-H: CC(Cc1cc[c]cc1)C(C)(C)C + hydrogen atom, [H]; 472
C-H: CC(Cc1c[c]ccc1)C(C)(C)C + hydrogen atom, [H]; 470
C-H: CC(Cc1[c]cccc1)C(C)(C)C + hydrogen atom, [H]; 470
C-C: [CH2]C(C)C(C)(C)C + phenyl radical, [c]1ccccc1; 428
C-H: [CH2]C(C)(C)C(C)Cc1ccccc1 + hydrogen atom, [H]; 425
C-H: [CH2]C(Cc1ccccc1)C(C)(C)C + hydrogen atom, [H]; 424
C-H: C[C](Cc1ccccc1)C(C)(C)C + hydrogen atom, [H]; 405
C-H: CC([CH]c1ccccc1)C(C)(C)C + hydrogen atom, [H]; 365
C-C: methyl radical, [CH3] + CC(C)(C)[CH]Cc1ccccc1; 364
C-C: C[C](C)C(C)Cc1ccccc1 + methyl radical, [CH3]; 355
C-C: C[CH]Cc1ccccc1 + tert-butyl radical, C[C](C)C; 347
C-C: C[CH]C(C)(C)C + benzyl radical, [CH2]c1ccccc1; 312

CC(Cc1ccccc1)C(N)=O:

C-H: CC(Cc1cc[c]cc1)C(N)=O + hydrogen atom, [H]; 472
N-H: CC(Cc1ccccc1)C([NH])=O + hydrogen atom, [H]; 471
C-H: CC(Cc1c[c]ccc1)C(N)=O + hydrogen atom, [H]; 471
C-H: CC(Cc1[c]cccc1)C(N)=O + hydrogen atom, [H]; 470
C-C: [CH2]C(C)C(N)=O + phenyl radical, [c]1ccccc1; 439
C-H: [CH2]C(Cc1ccccc1)C(N)=O + hydrogen atom, [H]; 428
C-N: CC([C]=O)Cc1ccccc1 + amino radical, [NH2]; 416
C-H: C[C](Cc1ccccc1)C(N)=O + hydrogen atom, [H]; 386
C-H: CC([CH]c1ccccc1)C(N)=O + hydrogen atom, [H]; 372
C-C: C[CH]Cc1ccccc1 + N[C]=O; 366
C-C: methyl radical, [CH3] + NC(=O)[CH]Cc1ccccc1; 354
C-C: C[CH]C(N)=O + benzyl radical, [CH2]c1ccccc1; 301

CC(Cc1ccccc1)C1CC1:

C-H: CC(Cc1cc[c]cc1)C1CC1 + hydrogen atom, [H]; 472
C-H: CC(Cc1c[c]ccc1)C1CC1 + hydrogen atom, [H]; 470
C-H: CC(Cc1[c]cccc1)C1CC1 + hydrogen atom, [H]; 470
C-H: CC(Cc1ccccc1)C1[CH]C1 + hydrogen atom, [H]; 455
C-H: CC(Cc1ccccc1)[C]1CC1 + hydrogen atom, [H]; 445
C-C: [CH2]C(C)C1CC1 + phenyl radical, [c]1ccccc1; 432
C-H: [CH2]C(Cc1ccccc1)C1CC1 + hydrogen atom, [H]; 426
C-C: C[CH]Cc1ccccc1 + [CH]1CC1; 411
C-H: C[C](Cc1ccccc1)C1CC1 + hydrogen atom, [H]; 402
C-H: CC([CH]c1ccccc1)C1CC1 + hydrogen atom, [H]; 373
C-C: methyl radical, [CH3] + [CH](Cc1ccccc1)C1CC1; 366
C-C: C[CH]C1CC1 + benzyl radical, [CH2]c1ccccc1; 314

CC(Cc1ccccc1)CC(F)(F)F:

C-F: CC(C[C](F)F)Cc1ccccc1 + fluorine atom, [F]; 531
C-H: CC(Cc1cc[c]cc1)CC(F)(F)F + hydrogen atom, [H]; 473
C-H: CC(Cc1c[c]ccc1)CC(F)(F)F + hydrogen atom, [H]; 471
C-H: CC(Cc1[c]cccc1)CC(F)(F)F + hydrogen atom, [H]; 471
C-C: [CH2]C(C)CC(F)(F)F + phenyl radical, [c]1ccccc1; 434
C-H: [CH2]C(Cc1ccccc1)CC(F)(F)F + hydrogen atom, [H]; 429
C-H: CC([CH]C(F)(F)F)Cc1ccccc1 + hydrogen atom, [H]; 425
C-C: [CH2]C(C)Cc1ccccc1 + F[C](F)F; 423
C-H: C[C](Cc1ccccc1)CC(F)(F)F + hydrogen atom, [H]; 403
C-C: C[CH]Cc1ccccc1 + [CH2]C(F)(F)F; 383
C-H: CC([CH]c1ccccc1)CC(F)(F)F + hydrogen atom, [H]; 372
C-C: methyl radical, [CH3] + FC(F)(F)C[CH]Cc1ccccc1; 370
C-C: C[CH]CC(F)(F)F + benzyl radical, [CH2]c1ccccc1; 318

CC(Cc1ccccc1)CC1CC1:

C-H: CC(Cc1cc[c]cc1)CC1CC1 + hydrogen atom, [H]; 472
C-H: CC(Cc1c[c]ccc1)CC1CC1 + hydrogen atom, [H]; 470
C-H: CC(Cc1[c]cccc1)CC1CC1 + hydrogen atom, [H]; 470
C-H: CC(Cc1ccccc1)CC1[CH]C1 + hydrogen atom, [H]; 456
C-H: CC(C[C]1CC1)Cc1ccccc1 + hydrogen atom, [H]; 442
C-C: [CH2]C(C)CC1CC1 + phenyl radical, [c]1ccccc1; 433
C-H: [CH2]C(Cc1ccccc1)CC1CC1 + hydrogen atom, [H]; 426
C-C: [CH2]C(C)Cc1ccccc1 + [CH]1CC1; 412
C-H: CC([CH]C1CC1)Cc1ccccc1 + hydrogen atom, [H]; 408
C-H: C[C](Cc1ccccc1)CC1CC1 + hydrogen atom, [H]; 407
C-C: methyl radical, [CH3] + [CH](Cc1ccccc1)CC1CC1; 372
C-H: CC([CH]c1ccccc1)CC1CC1 + hydrogen atom, [H]; 370
C-C: C[CH]Cc1ccccc1 + [CH2]C1CC1; 359
C-C: C[CH]CC1CC1 + benzyl radical, [CH2]c1ccccc1; 320

CC(Cc1ccccc1)CS(C)(=O)=O:

C-H: CC(Cc1cc[c]cc1)CS(C)(=O)=O + hydrogen atom, [H]; 472
C-H: CC(Cc1c[c]ccc1)CS(C)(=O)=O + hydrogen atom, [H]; 470
C-H: CC(Cc1[c]cccc1)CS(C)(=O)=O + hydrogen atom, [H]; 469
C-C: [CH2]C(C)CS(C)(=O)=O + phenyl radical, [c]1ccccc1; 437
C-H: [CH2]S(=O)(=O)CC(C)Cc1ccccc1 + hydrogen atom, [H]; 435
C-H: [CH2]C(Cc1ccccc1)CS(C)(=O)=O + hydrogen atom, [H]; 429
C-H: CC([CH]S(C)(=O)=O)Cc1ccccc1 + hydrogen atom, [H]; 413
C-H: C[C](Cc1ccccc1)CS(C)(=O)=O + hydrogen atom, [H]; 397
C-C: C[CH]Cc1ccccc1 + [CH2]S(C)(=O)=O; 387
C-H: CC([CH]c1ccccc1)CS(C)(=O)=O + hydrogen atom, [H]; 376
C-C: methyl radical, [CH3] + CS(=O)(=O)C[CH]Cc1ccccc1; 362
C-C: C[CH]CS(C)(=O)=O + benzyl radical, [CH2]c1ccccc1; 314
C-S: [CH2]C(C)Cc1ccccc1 + C[S](=O)=O; 305
C-S: CC(Cc1ccccc1)C[S](=O)=O + methyl radical, [CH3]; 299

CC(Cc1ccccc1)Cc1ccccc1:

C-H: CC(Cc1cc[c]cc1)Cc1ccccc1 + hydrogen atom, [H]; 472
C-H: CC(Cc1[c]cccc1)Cc1ccccc1 + hydrogen atom, [H]; 471
C-H: CC(Cc1c[c]ccc1)Cc1ccccc1 + hydrogen atom, [H]; 470
C-C: [CH2]C(C)Cc1ccccc1 + phenyl radical, [c]1ccccc1; 434
C-H: [CH2]C(Cc1ccccc1)Cc1ccccc1 + hydrogen atom, [H]; 426
C-H: C[C](Cc1ccccc1)Cc1ccccc1 + hydrogen atom, [H]; 406
C-H: CC([CH]c1ccccc1)Cc1ccccc1 + hydrogen atom, [H]; 381
C-C: methyl radical, [CH3] + [CH](Cc1ccccc1)Cc1ccccc1; 373
C-C: C[CH]Cc1ccccc1 + benzyl radical, [CH2]c1ccccc1; 324